Distorted molecules, calculated positions (Å) and forces (meV/Å, ±9). Atoms in the order of the SMILES, hydrogens last

## C=Cc1cc(S)no1

Energy above the relaxed shape: 2943 meV

13
positions, forces
C -0.966 0.132 -2.493 -2532 3846 -462
C -0.368 -0.655 -1.645 809 -5066 1281
C -0.108 -0.350 -0.224 -2725 6258 -7116
C 0.614 -0.843 0.660 2922 -1969 7136
C 0.651 0.160 1.698 -638 3814 1899
S 1.359 -0.017 3.401 -969 777 -1847
N -0.001 1.480 1.320 3018 -7469 -623
O -0.297 1.022 -0.003 -1748 355 -219
H -1.397 1.259 -2.247 1548 -3150 -340
H -1.314 -0.228 -3.438 306 -159 -517
H -0.121 -1.885 -1.929 -684 3850 684
H 0.898 -1.857 0.769 468 -517 103
H 1.013 1.271 3.679 224 -572 20

## O=C=C(S)CO

Energy above the relaxed shape: 338 meV

10
positions, forces
O 2.764 -1.043 0.122 -3322 1907 464
C 1.714 -0.457 0.161 2550 -1567 -1108
C 0.575 0.232 0.008 1090 -1088 923
S 0.396 1.471 1.226 -128 636 256
C -0.534 -0.200 -0.891 -704 2869 570
O -1.647 -0.743 -0.264 355 -1652 -643
H -0.113 0.781 2.264 0 -138 -181
H -0.202 -0.823 -1.626 917 -2100 -1648
H -0.836 0.709 -1.439 8 -49 172
H -1.958 -0.100 0.329 -766 1183 1199